Computed conformers of Cc1nc(Br)c2cnncc2c1CN (gas phase, atoms numbered as in the SMILES, hydrogens last, ±0.004 eV):

conformer: shape | relative energy (eV)
- 1: C11-C12-C13-N14 68°; C12-C13-N14-H22 179° | 0.000
- 2: C11-C12-C13-N14 -82°; C12-C13-N14-H22 58° | 0.023